**Enthalpies of homolysis (calculated, gas phase, 298.15 K, ±0.5 kcal/mol)**

**N#CCC1CCCCN1**

bond	radicals formed	enthalpy of homolysis (kcal/mol)
C-C	[C]#N + [CH2]C1CCCCN1	122.6
C-C	[CH2]C#N + [CH]1CCCCN1	78.3
C-H	N#C[CH]C1CCCCN1 + hydrogen atom ([H])	94.3
C-H	N#CC[C]1CCCCN1 + hydrogen atom ([H])	91.5
C-H	N#CCC1[CH]CCCN1 + hydrogen atom ([H])	100.8
C-H	N#CCC1C[CH]CCN1 + hydrogen atom ([H])	99.2
C-H	N#CCC1CC[CH]CN1 + hydrogen atom ([H])	100.6
C-H	N#CCC1CCC[CH]N1 + hydrogen atom ([H])	92.5
N-H	N#CCC1CCCC[N]1 + hydrogen atom ([H])	96.5

**N#CCNc1ccn[nH]1**

bond	radicals formed	enthalpy of homolysis (kcal/mol)
C-C	[C]#N + [CH2]Nc1ccn[nH]1	109.4
C-N	[CH2]C#N + [NH]c1ccn[nH]1	56.3
C-N	N#CC[NH] + [c]1ccn[nH]1	105.7
C-H	N#C[CH]Nc1ccn[nH]1 + hydrogen atom ([H])	82.3
N-H	N#CC[N]c1ccn[nH]1 + hydrogen atom ([H])	82.2
C-H	N#CCNc1[c]cn[nH]1 + hydrogen atom ([H])	120.9
C-H	N#CCNc1c[c]n[nH]1 + hydrogen atom ([H])	116.9
N-H	N#CCNC1=CC=N[N]1 + hydrogen atom ([H])	91.4

**N#CCNc1nnns1**

bond	radicals formed	enthalpy of homolysis (kcal/mol)
C-C	[C]#N + [CH2]Nc1nnns1	107.2
C-N	[CH2]C#N + [NH]c1nnns1	68.3
C-N	N#CC[NH] + [c]1nnns1	106.9
C-H	N#C[CH]Nc1nnns1 + hydrogen atom ([H])	84.8
N-H	N#CC[N]c1nnns1 + hydrogen atom ([H])	94.8